## Computed bonds broken and formed (gas phase, 298.15 K, bond dissociation enthalpies in kcal/mol, from a machine-learned potential, ±0.7 kcal/mol)

C=Cc1ccc2ccc(S(C)(=O)=O)nc2c1 + OO (hydrogen peroxide) -> C=Cc1ccc2ccc(O)nc2c1 + CS(=O)(=O)O
Broken: C-S in C=Cc1ccc2ccc(S(C)(=O)=O)nc2c1 75.6, O-O in OO (hydrogen peroxide) 50.1
Formed: C-O in C=Cc1ccc2ccc(O)nc2c1 115.0, S-O in CS(=O)(=O)O 90.4
ΔH = 125.7 - 205.4 = -79.7 kcal/mol